**Enthalpies of isomers of C7H14N2S (computed, isolated molecules, 298.15 K, from a machine-learned potential, ±0.009 eV)**

isomer: ΔH relative to the lowest isomer listed (eV)
C1C[C@H]2SCNC[C@@H]2CN1: 0.000
C1C[C@H]2SCNC[C@H]2CN1: 0.195